# Geometry, calculated (isolated molecules, Å, at the energy minimum)

25
C9H12O4
H -0.6212 0.4422 1.4465
O 1.2297 -2.2830 -0.4806
H -0.4056 -0.5055 -1.4525
O -1.1750 1.8704 -1.4889
O 0.1933 -1.8179 1.5629
H 2.7604 -3.6938 -2.0016
H -1.0946 2.7770 1.6693
C -0.6637 0.4916 0.3676
H 3.1506 -4.9126 -0.7566
C -2.2783 3.9562 0.1889
H 0.2867 -2.7251 1.8736
C 0.0092 -1.8985 0.1970
C -0.8403 4.2958 0.0537
H 3.7022 -3.2289 -0.5938
H -2.8486 4.4218 0.9768
C -0.3668 -0.5751 -0.3729
C 2.8971 -3.8748 -0.9384
H -0.4201 4.2752 -0.9401
O 1.0671 -4.2552 0.5790
C 1.6447 -3.5294 -0.1962
H -0.4068 4.9992 0.7470
C -1.0390 1.7773 -0.2820
H -0.7333 -2.6598 -0.0556
C -1.2336 2.9433 0.6120
H -2.8140 3.7098 -0.7150
SMILES: CC(=O)O[C@@H](O)/C=C/C(=O)C1CC1

25
C9H12O4
O -0.0227 0.2613 0.9676
C -0.2181 -1.0386 3.5349
C -0.9697 -1.2125 -1.3540
C -0.5240 -1.7393 -0.2082
H 1.7174 -0.3133 2.7901
C 0.1243 -1.7262 2.2291
H -0.6517 -0.0559 3.4324
H -1.2479 -1.8634 -2.1731
H 1.8074 -1.9252 3.6635
C 1.5840 2.5899 -2.3158
H -2.2480 1.2992 -2.7640
H -0.4573 -2.8162 -0.1235
H 2.0378 2.0634 -3.1520
H -1.4791 0.8025 -0.7652
C 0.1873 2.0959 -2.1047
C 1.2058 -1.1934 3.1481
O -0.7995 2.7905 -2.0375
O 0.1513 0.7579 -1.9949
H 2.1722 2.3716 -1.4264
C -1.1496 0.2446 -1.6374
H -0.6134 -1.6615 4.3215
H -0.0053 -2.7964 2.1770
H 1.5685 3.6576 -2.5007
C -0.1306 -0.9536 0.9888
O -2.0392 0.3612 -2.6959
SMILES: CC(=O)O[C@@H](O)/C=C\C(=O)C1CC1